Conformers, computed (gas phase, atoms numbered as in the SMILES, hydrogens last, machine-learned potential, ±0.004 eV):

C=C(C)[C@@H]1O[C@H]1C(=C)C:

conformer: shape | energy above the lowest (eV)
1: C1-C2-C4-O5 -1°; O5-C6-C7-C8 -2° | 0.000
2: C1-C2-C4-O5 113°; O5-C6-C7-C8 -1° | 0.068
3: C1-C2-C4-O5 112°; O5-C6-C7-C8 113° | 0.126

C=C(C)[C@@H]1O[C@H]1C(=O)O:

1: C1-C2-C4-O5 -3°; O5-C6-C7-O8 -175°; C6-C7-O9-H17 -6°; hydrogen bond O9-H···O5 2.01 Å | 0.000
2: C1-C2-C4-O5 -4°; O5-C6-C7-O8 -155°; C6-C7-O9-H17 179° | 0.014
3: C1-C2-C4-O5 -4°; O5-C6-C7-O8 29°; C6-C7-O9-H17 -178° | 0.015
4: C1-C2-C4-O5 111°; O5-C6-C7-O8 -174°; C6-C7-O9-H17 -6°; hydrogen bond O9-H···O5 2.01 Å | 0.052
5: C1-C2-C4-O5 110°; O5-C6-C7-O8 29°; C6-C7-O9-H17 -178° | 0.076

17
C=C(C)[C@@H]1O[C@H]1C(=O)O conformer 1, 0.000 eV
C -2.0549 0.0564 0.9057
C -0.7320 -0.0720 1.0016
C -0.0303 -0.7682 2.1274
C 0.1670 0.4817 -0.0410
O -0.4321 1.0947 -1.1838
C 0.2630 -0.1418 -1.3737
C 1.5458 -0.0405 -2.1436
O 2.1895 -1.0000 -2.4578
O 1.9208 1.2163 -2.4197
H -2.7047 -0.3568 1.6634
H -2.5027 0.5774 0.0724
H 0.5701 -1.6006 1.7570
H 0.6477 -0.0860 2.6427
H -0.7460 -1.1527 2.8495
H 1.0521 0.9993 0.3183
H -0.3530 -1.0042 -1.5880
H 1.1999 1.7970 -2.1305

17
C=C(C)[C@@H]1O[C@H]1C(=O)O conformer 2, 0.014 eV
C -0.0086 1.0818 -2.0944
C 0.5527 0.3191 -1.1566
C 2.0316 0.1635 -0.9728
C -0.2795 -0.4501 -0.1975
O -1.6850 -0.2825 -0.2408
C -1.0026 0.2410 0.8906
C -1.2158 -0.4265 2.2054
O -1.0808 0.1389 3.2589
O -1.5346 -1.7251 2.0909
H 0.6002 1.6480 -2.7846
H -1.0831 1.1463 -2.1828
H 2.3330 -0.8764 -1.1084
H 2.3315 0.4568 0.0346
H 2.5774 0.7750 -1.6869
H 0.0331 -1.4705 0.0029
H -0.9441 1.3196 0.9495
H -1.6253 -2.0588 2.9921

17
C=C(C)[C@@H]1O[C@H]1C(=O)O conformer 3, 0.015 eV
C 1.2267 -0.9388 -1.7907
C 1.0167 0.0136 -0.8824
C 1.3411 1.4614 -1.0925
C 0.4289 -0.3090 0.4422
O 0.0217 -1.6417 0.6903
C -0.9996 -0.6638 0.5711
C -1.7000 -0.3148 1.8428
O -1.2174 -0.3717 2.9392
O -2.9536 0.1128 1.5953
H 1.6493 -0.6984 -2.7557
H 0.9847 -1.9692 -1.5758
H 1.7503 1.6275 -2.0858
H 2.0696 1.8054 -0.3568
H 0.4503 2.0809 -0.9762
H 0.8722 0.1768 1.3068
H -1.6075 -0.7244 -0.3216
H -3.3335 0.3535 2.4498

17
C=C(C)[C@@H]1O[C@H]1C(=O)O conformer 4, 0.052 eV
C 1.1413 0.8341 -1.5692
C 0.7035 -0.2663 -0.9581
C 0.8458 -1.6488 -1.5170
C 0.0520 -0.1903 0.3744
O -1.3590 -0.4942 0.4104
C -0.9335 0.8421 0.7051
C -1.1032 1.2609 2.1363
O -0.8851 2.3757 2.5146
O -1.4937 0.2724 2.9525
H 1.6366 0.7768 -2.5283
H 1.0258 1.8118 -1.1226
H -0.1350 -2.1070 -1.6461
H 1.3550 -1.6318 -2.4773
H 1.4129 -2.2845 -0.8348
H 0.5950 -0.6449 1.1986
H -1.1834 1.5928 -0.0312
H -1.6751 -0.4989 2.3926

C=C(C)[C@@H]1O[C@@H]1C(=O)OC:

1: C1-C2-C4-O5 -6°; O5-C6-C7-O8 -169°; C6-C7-O9-C10 -178° | 0.000
2: C1-C2-C4-O5 -1°; O5-C6-C7-O8 2°; C6-C7-O9-C10 180° | 0.006
3: C1-C2-C4-O5 167°; O5-C6-C7-O8 -11°; C6-C7-O9-C10 178° | 0.033
4: C1-C2-C4-O5 136°; O5-C6-C7-O8 178°; C6-C7-O9-C10 -175° | 0.040

C=C(C)[C@@H]1O[C@H]1C(=O)OC:

1: C1-C2-C4-O5 -3°; O5-C6-C7-O8 30°; C6-C7-O9-C10 -178° | 0.000
2: C1-C2-C4-O5 111°; O5-C6-C7-O8 29°; C6-C7-O9-C10 -178° | 0.062
3: C1-C2-C4-O5 111°; O5-C6-C7-O8 -154°; C6-C7-O9-C10 179° | 0.067
4: C1-C2-C4-O5 -3°; O5-C6-C7-O8 8°; C6-C7-O9-C10 -4° | 0.378
5: C1-C2-C4-O5 112°; O5-C6-C7-O8 114°; C6-C7-O9-C10 4° | 0.422

C=C(C)[C@@H]1O[C@@H]1C(C)(C)C:

1: C1-C2-C4-O5 -20°; O5-C6-C7-C8 74° | 0.000
2: C1-C2-C4-O5 155°; O5-C6-C7-C8 85° | 0.034

C=C(C)[C@@H]1O[C@H]1C(C)(C)C:

1: C1-C2-C4-O5 -1°; O5-C6-C7-C8 48° | 0.000
2: C1-C2-C4-O5 114°; O5-C6-C7-C8 50° | 0.063